Conformers, calculated (gas phase, atoms numbered as in the SMILES, hydrogens last, ±0.1 kcal/mol)

O/C(=C(\CS)n1nnnc1Sc1nn[nH]n1)c1nnno1

| conformer | shape | energy above the lowest (kcal/mol) |
| --- | --- | --- |
| 1 | H22-O1-C2-C3 -171°; C2-C3-C4-S5 125°; C3-C4-S5-H25 76°; C2-C3-N6-N7 126°; N9-C10-S11-C12 128°; hydrogen bond O1-H···N18 2.15 Å | 0.00 |
| 2 | H22-O1-C2-C3 -178°; C2-C3-C4-S5 110°; C3-C4-S5-H25 -68°; C2-C3-N6-N7 102°; N9-C10-S11-C12 -63°; hydrogen bond O1-H···N18 2.16 Å | 0.11 |
| 3 | H22-O1-C2-C3 -22°; C2-C3-C4-S5 51°; C3-C4-S5-H25 60°; C2-C3-N6-N7 119°; N9-C10-S11-C12 91° | 0.72 |
| 4 | H22-O1-C2-C3 -178°; C2-C3-C4-S5 115°; C3-C4-S5-H25 79°; C2-C3-N6-N7 105°; N9-C10-S11-C12 -42°; hydrogen bond O1-H···N18 2.14 Å | 0.88 |
| 5 | H22-O1-C2-C3 175°; C2-C3-C4-S5 116°; C3-C4-S5-H25 -62°; C2-C3-N6-N7 -74°; N9-C10-S11-C12 142°; hydrogen bond O1-H···N18 2.14 Å | 1.13 |

Nc1ccc(/C=C/OCC(F)F)cc1

| conformer | shape | energy above the lowest (kcal/mol) |
| --- | --- | --- |
| 1 | H15-N1-C2-C3 -156°; C4-C5-C6-C7 158°; C6-C7-O8-C9 0°; C7-O8-C9-C10 -179°; O8-C9-C10-F11 -69° | 0.00 |
| 2 | H15-N1-C2-C3 -156°; C4-C5-C6-C7 154°; C6-C7-O8-C9 -2°; C7-O8-C9-C10 82°; O8-C9-C10-F11 -174° | 1.10 |
| 3 | H15-N1-C2-C3 158°; C4-C5-C6-C7 -20°; C6-C7-O8-C9 -179°; C7-O8-C9-C10 85°; O8-C9-C10-F11 -70° | 1.44 |
| 4 | H15-N1-C2-C3 -156°; C4-C5-C6-C7 -174°; C6-C7-O8-C9 -173°; C7-O8-C9-C10 84°; O8-C9-C10-F11 -70° | 1.54 |
| 5 | H15-N1-C2-C3 -157°; C4-C5-C6-C7 24°; C6-C7-O8-C9 1°; C7-O8-C9-C10 178°; O8-C9-C10-F11 59° | 1.66 |

COC(=O)CC(=O)c1cccc(Cl)c1

| conformer | shape | energy above the lowest (kcal/mol) |
| --- | --- | --- |
| 1 | C1-O2-C3-O4 1°; O2-C3-C5-C6 48°; C3-C5-C6-O7 -120°; C5-C6-C8-C9 8° | 0.00 |
| 2 | C1-O2-C3-O4 -1°; O2-C3-C5-C6 -46°; C3-C5-C6-O7 120°; C5-C6-C8-C9 173° | 0.18 |
| 3 | C1-O2-C3-O4 4°; O2-C3-C5-C6 84°; C3-C5-C6-O7 -1°; C5-C6-C8-C9 179° | 0.44 |
| 4 | C1-O2-C3-O4 0°; O2-C3-C5-C6 140°; C3-C5-C6-O7 119°; C5-C6-C8-C9 174° | 0.51 |
| 5 | C1-O2-C3-O4 0°; O2-C3-C5-C6 168°; C3-C5-C6-O7 -104°; C5-C6-C8-C9 -2° | 0.97 |

CC(C)(C)[C@@]1(OC(=O)[C@@](N)(C=O)c2ccsc2)CO1

| conformer | shape | energy above the lowest (kcal/mol) |
| --- | --- | --- |
| 1 | C1-C2-C5-O6 -174°; C2-C5-O6-C7 98°; C5-O6-C7-O8 1°; O6-C7-C9-N10 -172°; C7-C9-N10-H29 -8°; hydrogen bond N10-H···O8 2.18 Å; hydrogen bond N10-H···O12 2.14 Å | 0.00 |
| 2 | C1-C2-C5-O6 -57°; C2-C5-O6-C7 100°; C5-O6-C7-O8 -5°; O6-C7-C9-N10 168°; C7-C9-N10-H29 -75° | 1.33 |
| 3 | C1-C2-C5-O6 -57°; C2-C5-O6-C7 102°; C5-O6-C7-O8 1°; O6-C7-C9-N10 58°; C7-C9-N10-H29 146° | 1.58 |
| 4 | C1-C2-C5-O6 63°; C2-C5-O6-C7 100°; C5-O6-C7-O8 -5°; O6-C7-C9-N10 169°; C7-C9-N10-H29 -75° | 2.00 |

CC(C)(C)[C@@]1(OC(=O)[C@](N)(C=O)c2ccsc2)CO1

| conformer | shape | energy above the lowest (kcal/mol) |
| --- | --- | --- |
| 1 | C1-C2-C5-O6 -57°; C2-C5-O6-C7 102°; C5-O6-C7-O8 -6°; O6-C7-C9-N10 159°; C7-C9-N10-H29 -94° | 0.00 |
| 2 | C1-C2-C5-O6 -177°; C2-C5-O6-C7 104°; C5-O6-C7-O8 -9°; O6-C7-C9-N10 161°; C7-C9-N10-H29 -94° | 0.16 |
| 3 | C1-C2-C5-O6 -178°; C2-C5-O6-C7 100°; C5-O6-C7-O8 -1°; O6-C7-C9-N10 -30°; C7-C9-N10-H29 25° | 1.30 |
| 4 | C1-C2-C5-O6 -61°; C2-C5-O6-C7 100°; C5-O6-C7-O8 -3°; O6-C7-C9-N10 -168°; C7-C9-N10-H29 -41° | 2.25 |

COC[C@@H](C#N)CCO

| conformer | shape | energy above the lowest (kcal/mol) |
| --- | --- | --- |
| 1 | C1-O2-C3-C4 -177°; O2-C3-C4-C5 162°; C3-C4-C7-C8 69°; C4-C7-C8-O9 -76°; C7-C8-O9-H20 68°; hydrogen bond O9-H···O2 1.85 Å | 0.00 |
| 2 | C1-O2-C3-C4 171°; O2-C3-C4-C5 -56°; C3-C4-C7-C8 -68°; C4-C7-C8-O9 77°; C7-C8-O9-H20 -68°; hydrogen bond O9-H···O2 1.86 Å | 0.16 |
| 3 | C1-O2-C3-C4 176°; O2-C3-C4-C5 -66°; C3-C4-C7-C8 174°; C4-C7-C8-O9 -60°; C7-C8-O9-H20 172° | 0.18 |
| 4 | C1-O2-C3-C4 180°; O2-C3-C4-C5 176°; C3-C4-C7-C8 180°; C4-C7-C8-O9 -60°; C7-C8-O9-H20 174° | 0.23 |
| 5 | C1-O2-C3-C4 -180°; O2-C3-C4-C5 175°; C3-C4-C7-C8 173°; C4-C7-C8-O9 -59°; C7-C8-O9-H20 -67° | 0.71 |